Electron affinities of radicals (calculated, gas phase, 298.15 K, from a machine-learned potential, ±2 kJ/mol)

{"radical": "CC(C)[C](O)C(=O)CO", "anion": "CC(C)[C-](O)C(=O)CO", "electron_affinity_kj_per_mol": 163}
{"radical": "CC(C)C(O)C(=O)[CH]O", "anion": "CC(C)C(O)C(=O)[CH-]O", "electron_affinity_kj_per_mol": 180}
{"radical": "CC(C)(C)[C](O)C(=O)CO", "anion": "CC(C)(C)[C-](O)C(=O)CO", "electron_affinity_kj_per_mol": 183}
{"radical": "CC(C)(C)C(O)C(=O)[CH]O", "anion": "CC(C)(C)C(O)C(=O)[CH-]O", "electron_affinity_kj_per_mol": 185}
{"radical": "CC(C)C([O])C(=O)CO", "anion": "CC(C)C([O-])C(=O)CO", "electron_affinity_kj_per_mol": 260}
{"radical": "CC(C)C(O)C(=O)C[O]", "anion": "CC(C)C(O)C(=O)C[O-]", "electron_affinity_kj_per_mol": 293}
{"radical": "CC(C)(C)C([O])C(=O)CO", "anion": "CC(C)(C)C([O-])C(=O)CO", "electron_affinity_kj_per_mol": 294}
{"radical": "CC(C)(C)C(O)C(=O)C[O]", "anion": "CC(C)(C)C(O)C(=O)C[O-]", "electron_affinity_kj_per_mol": 298}